Calculated vibrations of CN(C)[C@@H](O)[C@@H](O)CO, C5H13NO3 (isolated molecules, harmonic):

Vibrational wavenumbers, cm⁻¹: 74, 87, 129, 187, 223, 231, 241, 259, 281, 294, 333, 419, 450, 491, 530, 586, 616, 684, 870, 921, 950, 1047, 1054, 1073, 1078, 1104, 1123, 1144, 1195, 1218, 1225, 1228, 1317, 1323, 1354, 1384, 1394, 1418, 1435, 1445, 1476, 1481, 1494, 1506, 1510, 1516, 1529, 2971, 3012, 3016, 3035, 3067, 3082, 3099, 3127, 3128, 3136, 3694, 3800, 3860
Zero-point energy: 508 kJ/mol
Entropy at 298.15 K (vibrations below 60 cm^-1 counted as 60): 417.3 J/(mol K)
Rotational constants (GHz): 2.580, 1.057, 0.977